**Computed conformers (gas phase, atoms numbered as in the SMILES, hydrogens last, ±0.1 kcal/mol)**

**C=C[C@H](OC/C=C/P(C)C)C(F)(F)F**

conformer,shape,ΔE (kcal/mol)
1,C1-C2-C3-O4 -123°; C2-C3-O4-C5 75°; C3-O4-C5-C6 78°; O4-C5-C6-C7 10°; C6-C7-P8-C9 -133°,0.00
2,C1-C2-C3-O4 -123°; C2-C3-O4-C5 68°; C3-O4-C5-C6 64°; O4-C5-C6-C7 -123°; C6-C7-P8-C9 131°,0.06
3,C1-C2-C3-O4 4°; C2-C3-O4-C5 93°; C3-O4-C5-C6 71°; O4-C5-C6-C7 -121°; C6-C7-P8-C9 -122°,0.24
4,C1-C2-C3-O4 -131°; C2-C3-O4-C5 144°; C3-O4-C5-C6 -77°; O4-C5-C6-C7 -6°; C6-C7-P8-C9 -129°,0.40

**C=C[C@H](OC/C=C/P(C)C)C(F)F**

conformer,shape,ΔE (kcal/mol)
1,C1-C2-C3-O4 -122°; C2-C3-O4-C5 69°; C3-O4-C5-C6 64°; O4-C5-C6-C7 -124°; C6-C7-P8-C9 -128°,0.00
2,C1-C2-C3-O4 -127°; C2-C3-O4-C5 67°; C3-O4-C5-C6 173°; O4-C5-C6-C7 0°; C6-C7-P8-C9 -133°,0.23
3,C1-C2-C3-O4 -123°; C2-C3-O4-C5 74°; C3-O4-C5-C6 179°; O4-C5-C6-C7 -1°; C6-C7-P8-C9 -130°,0.40
4,C1-C2-C3-O4 8°; C2-C3-O4-C5 82°; C3-O4-C5-C6 -167°; O4-C5-C6-C7 4°; C6-C7-P8-C9 -128°,0.56
5,C1-C2-C3-O4 -125°; C2-C3-O4-C5 76°; C3-O4-C5-C6 80°; O4-C5-C6-C7 9°; C6-C7-P8-C9 129°,0.71

**C=C[C@H](OC/C=C/P(C)C)OC(F)(F)F**

conformer,shape,ΔE (kcal/mol)
1,C1-C2-C3-O4 -9°; C2-C3-O4-C5 168°; C3-O4-C5-C6 -70°; O4-C5-C6-C7 125°; C6-C7-P8-C9 131°,0.00
2,C1-C2-C3-O4 -11°; C2-C3-O4-C5 166°; C3-O4-C5-C6 -71°; O4-C5-C6-C7 122°; C6-C7-P8-C9 129°,0.01
3,C1-C2-C3-O4 -127°; C2-C3-O4-C5 173°; C3-O4-C5-C6 -170°; O4-C5-C6-C7 3°; C6-C7-P8-C9 133°,0.56
4,C1-C2-C3-O4 -128°; C2-C3-O4-C5 172°; C3-O4-C5-C6 -172°; O4-C5-C6-C7 -124°; C6-C7-P8-C9 -20°,0.87
5,C1-C2-C3-O4 -129°; C2-C3-O4-C5 166°; C3-O4-C5-C6 79°; O4-C5-C6-C7 -135°; C6-C7-P8-C9 -125°,1.05